## Proton affinities (calculated, isolated molecules, 298.15 K, from a machine-learned potential, ±2 kJ/mol)

### O=CN1CCOC(F)C1

| ion formed | atom | proton affinity (kJ/mol) |
| --- | --- | --- |
| [OH+]=CN1CCOC(F)C1 | O | 873 |
| O=CN1CC[OH+]C(F)C1 | O | 751 |

### O=CN1CCOC(S)C1

| ion formed | atom | proton affinity (kJ/mol) |
| --- | --- | --- |
| [OH+]=CN1CCOC(S)C1 | O | 882 |
| O=CN1CC[OH+]C(S)C1 | O | 788 |
| O=CN1CCOC([SH2+])C1 | S | 781 |